Enthalpies of homolysis (computed, isolated molecules, 298.15 K, some bonds left out, ±0.02 eV):

CC(C)(C)CSSCc1ccc([N+](=O)[O-])cc1:

bond,radicals formed,enthalpy of homolysis (eV)
C-H,CC(C)(C)CSSCc1c[c]c([N+](=O)[O-])cc1 + [H] (hydrogen atom),5.011
C-H,CC(C)(C)CSSCc1[c]cc([N+](=O)[O-])cc1 + [H] (hydrogen atom),4.937
C-H,[CH2]C(C)(C)CSSCc1ccc([N+](=O)[O-])cc1 + [H] (hydrogen atom),4.437
C-C,[CH2]SSCC(C)(C)C + O=[N+]([O-])c1cc[c]cc1,4.340
C-H,CC(C)(C)[CH]SSCc1ccc([N+](=O)[O-])cc1 + [H] (hydrogen atom),4.129
C-H,CC(C)(C)CSS[CH]c1ccc([N+](=O)[O-])cc1 + [H] (hydrogen atom),3.731
C-C,[CH3] (methyl radical) + C[C](C)CSSCc1ccc([N+](=O)[O-])cc1,3.684
C-C,C[C](C)C (tert-butyl radical) + [CH2]SSCc1ccc([N+](=O)[O-])cc1,3.594
S-S,CC(C)(C)C[S] + O=[N+]([O-])c1ccc(C[S])cc1,2.945
C-S,[CH2]C(C)(C)C + O=[N+]([O-])c1ccc(CS[S])cc1,2.691
C-S,CC(C)(C)CS[S] + [CH2]c1ccc([N+](=O)[O-])cc1,2.095

CC(C)CSSCC(=O)O:

bond,radicals formed,enthalpy of homolysis (eV)
O-H,CC(C)CSSCC([O])=O + [H] (hydrogen atom),4.704
C-O,CC(C)CSSC[C]=O + [OH] (hydroxyl radical),4.679
C-H,[CH2]C(C)CSSCC(=O)O + [H] (hydrogen atom),4.409
C-H,C[C](C)CSSCC(=O)O + [H] (hydrogen atom),4.203
C-H,CC(C)[CH]SSCC(=O)O + [H] (hydrogen atom),4.184
C-H,CC(C)CSS[CH]C(=O)O + [H] (hydrogen atom),3.795
C-C,[CH3] (methyl radical) + C[CH]CSSCC(=O)O,3.785
C-C,[CH2]SSCC(C)C + O=[C]O,3.692
C-C,C[CH]C (isopropyl radical) + [CH2]SSCC(=O)O,3.638
S-S,CC(C)C[S] + O=C(O)C[S],2.899
C-S,[CH2]C(C)C + O=C(O)CS[S],2.693
C-S,CC(C)CS[S] + [CH2]C(=O)O,2.306

CCCSSCC(=O)O:

bond,radicals formed,enthalpy of homolysis (eV)
O-H,CCCSSCC([O])=O + [H] (hydrogen atom),4.718
C-O,CCCSSC[C]=O + [OH] (hydroxyl radical),4.678
C-H,[CH2]CCSSCC(=O)O + [H] (hydrogen atom),4.405
C-H,C[CH]CSSCC(=O)O + [H] (hydrogen atom),4.223
C-H,CC[CH]SSCC(=O)O + [H] (hydrogen atom),4.116
C-C,[CH3] (methyl radical) + [CH2]CSSCC(=O)O,3.856
C-H,CCCSS[CH]C(=O)O + [H] (hydrogen atom),3.800
C-C,[CH2]SSCCC + O=[C]O,3.693
C-C,[CH2]C (ethyl radical) + [CH2]SSCC(=O)O,3.668
S-S,CCC[S] + O=C(O)C[S],2.899
C-S,[CH2]CC + O=C(O)CS[S],2.672
C-S,CCCS[S] + [CH2]C(=O)O,2.304